**Computed geometry (isolated molecules, Å, at the energy minimum)**

31
C14H16O
H -0.7226 0.7804 1.4407
C 2.5011 -3.0303 0.4618
H -1.3308 3.2461 -0.3506
H 0.8490 3.3927 1.0065
H 2.9681 -3.9350 0.8249
C -1.3083 2.1855 -0.1216
H 2.8965 0.3296 0.4600
H -0.9661 2.3938 3.3152
C 1.2827 -0.7087 -0.4822
H -3.0232 -1.8934 -1.5340
H 3.9877 -1.7250 1.3085
C -0.7176 1.8278 1.1781
C 0.4895 2.6047 1.6515
C -0.8328 2.8013 2.3252
H 1.2553 2.0558 2.1783
H -0.5443 -0.4627 -2.6972
C 2.4623 -0.6401 0.2583
H -3.0595 -0.4964 -2.7158
C -1.8171 -0.1368 -0.8963
C -2.5522 -0.9961 -1.9035
C 3.0752 -1.7897 0.7342
H -1.7842 -0.5395 0.1062
H 0.8159 0.1985 -0.8350
O -0.4405 -2.1367 -1.4461
C 1.3293 -3.1169 -0.2722
C 0.7187 -1.9546 -0.7423
H -1.3634 3.7221 2.1338
C -1.7937 1.3322 -1.0324
C -1.0689 -0.9756 -1.8996
H 0.8699 -4.0698 -0.4915
H -2.1762 1.7366 -1.9630

Structure: C(=C/[C@H]1C[C@@H]1Oc1ccccc1)/C1CC1

33
C16H15NO
H 0.6795 1.7645 -0.5887
C 0.2337 -2.6572 -0.7064
H -3.4969 0.3773 -1.1335
H -0.9161 3.2612 3.0881
C 1.1803 3.6404 2.7530
N 0.7390 -4.1926 -3.0223
H 1.3165 4.1610 3.6903
H 0.5084 -2.2449 1.4050
H 3.2292 3.8686 2.1369
C -0.7588 -2.8912 -1.6602
C 2.2555 3.4774 1.8813
H 2.8885 2.6722 -0.0012
C 2.0622 2.8079 0.6823
H -3.2929 0.1861 0.6755
C -1.7535 1.4172 -0.2532
H -1.2227 -3.8464 -3.5244
H -1.7612 -2.5138 -1.5175
H -1.1018 -0.3035 -1.4628
C -2.8401 0.4124 -0.2783
C 1.6820 -3.9789 -2.0999
H 2.6478 -4.4263 -2.2970
O -1.5202 2.0037 0.9894
C 0.0038 -1.8794 0.5187
C -0.2526 2.4692 1.2194
C -0.0701 3.1410 2.4270
H -1.6280 2.0889 -1.0937
C 0.8109 2.2971 0.3403
C 1.4802 -3.2395 -0.9431
C -0.7278 -0.7614 0.6342
H 2.2881 -3.1106 -0.2357
H -0.8090 -0.3102 1.6159
C -0.4586 -3.6529 -2.7822
C -1.3952 -0.0372 -0.4574

Structure: C(=C/[C@H]1C[C@H]1Oc1ccccc1)/c1ccncc1

33
C16H15NO
H 1.0920 4.6019 -0.1365
C 1.1905 1.3373 0.6975
H 0.1434 3.1432 -1.9720
C 0.2170 -1.9064 -0.8711
C -1.7459 0.6886 -0.4206
H 0.6058 -4.9251 1.5130
C 1.3393 3.6897 0.3895
C -3.2293 0.3639 -0.4924
H 2.2751 -2.2270 -1.3598
C -0.8590 -2.3421 -0.1040
C -0.7183 -3.4328 0.7530
H -1.3192 0.6455 0.5705
N 2.5440 2.6535 2.1926
H -3.7250 0.1678 0.4454
C 1.4394 -2.5705 -0.7661
C 2.1843 3.7311 1.4889
C 0.8027 2.4681 -0.0235
H -3.8201 0.8655 -1.2444
H 0.1192 -1.0604 -1.5349
C -1.1758 1.6594 -1.3642
H 2.5422 -4.1583 0.1643
O -2.0970 -1.7593 -0.1221
C -2.2400 -0.6406 -0.9413
C 1.5910 -3.6527 0.0874
H 2.3569 0.6126 2.3441
C 2.0482 1.4842 1.7812
C 0.5021 -4.0816 0.8453
C -0.0904 2.4295 -1.1908
H 2.5961 4.6751 1.8222
H -2.1370 -0.8402 -2.0017
H 0.8633 0.3487 0.4099
H -1.7234 1.7813 -2.2935
H -1.5721 -3.7500 1.3341

Structure: C(=C/[C@H]1C[C@@H]1Oc1ccccc1)/c1ccncc1

33
C16H15NO
H -0.9869 5.3849 0.8011
H -0.0538 3.2217 1.5615
C -2.1293 2.0815 -0.8449
H 0.7285 -3.4912 1.3516
N 3.8748 -3.3170 2.5254
H -0.2593 -0.0754 -2.0931
H -0.5112 -2.2187 0.1450
O -2.5952 0.9673 -1.4917
H -2.3358 -2.3487 -1.6827
C 2.6052 -3.6989 2.3446
H 1.8523 -0.6094 -0.9362
C -2.1515 -0.2591 -1.0044
C -1.1880 2.0493 0.1787
C 1.3415 -1.3380 -0.3153
C -1.3061 4.4613 0.3406
H -2.4722 -0.4863 0.0062
H 5.3279 -1.9985 1.9174
H 2.2697 -4.5264 2.9561
C 0.0223 -1.5063 -0.4767
H -2.3138 -1.0966 -3.0167
C 4.2996 -2.3029 1.7701
C -0.7850 3.2485 0.7657
C 1.7354 -3.1094 1.4414
H -2.6601 5.4148 -1.0300
H -0.7629 1.1151 0.5130
H 3.9165 -0.8291 0.2594
C -2.6590 3.2947 -1.2809
C -2.0664 -1.3522 -1.9985
C -2.2459 4.4768 -0.6885
C 3.5060 -1.6457 0.8381
C 2.1810 -2.0416 0.6571
H -3.3880 3.2862 -2.0780
C -0.7902 -0.7506 -1.4355

Structure: C(=C\[C@H]1C[C@@H]1Oc1ccccc1)/c1ccncc1

34
C17H16O
C 1.6352 -1.7571 -0.8519
C -1.5510 -1.7547 -3.0625
H -2.5835 1.4986 3.4759
H 1.9464 1.8513 -2.1541
H 2.0497 2.1242 1.8760
C -0.6602 2.3880 3.8899
C 1.0399 1.9915 2.2394
H 1.3516 3.1343 4.0299
C -1.6504 -0.5717 0.3748
C 1.8637 0.8390 -1.7833
C 0.6566 -1.2618 -1.7196
H -1.5654 -0.7266 -3.3933
H 0.0517 0.4626 -2.8527
H 1.5507 -2.7744 -0.4902
H -0.1495 -3.1984 -2.1941
C 2.8285 0.3338 -0.9198
C -1.8893 -1.9976 -1.6198
H 0.4446 0.8378 0.5251
C -2.2973 -0.8685 -0.7487
C 0.7870 0.0492 -2.1776
H 3.4506 -1.3775 0.2209
C -1.1587 1.0829 1.9397
C 2.7084 -0.9708 -0.4516
C -1.5667 1.6490 3.1435
C 0.6485 2.5600 3.4443
O -2.1105 0.3884 1.2337
H -3.1793 -0.2972 -1.0134
C 0.1399 1.2538 1.4749
H 3.6658 0.9472 -0.6178
H -0.9755 2.8265 4.8261
H -0.7537 -1.0898 0.6940
H -1.8754 -2.4729 -3.8001
H -2.3946 -2.9349 -1.4211
C -0.4579 -2.1640 -2.1168

Structure: C(=C\[C@H]1C[C@H]1c1ccccc1)/Oc1ccccc1

34
C17H16O
H 3.0963 -2.9643 -5.1620
H -0.7364 4.6814 4.0448
C 0.9537 -1.7878 -2.8307
C 2.5939 -0.8935 -4.8875
C -1.9181 1.7359 2.8474
H 1.8824 1.0652 -4.3791
C 1.8391 0.0095 -4.1517
C 1.0093 -0.4298 -3.1228
H -1.3059 -2.3316 2.4543
C -1.7193 -0.7326 0.9757
C 1.6996 -2.7044 -3.5656
H 1.4187 1.3029 2.5358
H -2.0903 -2.2572 -0.5826
C -0.6682 -0.2650 1.9527
H 0.3327 -0.6321 1.7729
C 0.4777 1.7828 2.7730
H 0.4010 0.2730 -2.5724
H -2.4347 -1.0281 3.0629
O 0.1487 -2.3040 -1.8470
C 0.4735 3.0636 3.3147
C 2.5152 -2.2528 -4.5927
C -0.7294 3.6866 3.6233
H 1.4101 3.5722 3.4959
C -1.9255 3.0163 3.3866
H -2.5251 -0.0268 0.8094
C -0.7148 1.1000 2.5310
H 3.2335 -0.5455 -5.6851
H 1.6298 -3.7537 -3.3181
C -0.1833 -1.4622 -0.8177
C -1.6702 -1.3196 2.3572
H -2.8673 3.4909 3.6243
C -1.3591 -1.5527 -0.2036
H 0.5925 -0.7676 -0.5183
H -2.8599 1.2309 2.6751

Structure: C(=C\[C@H]1C[C@@H]1c1ccccc1)/Oc1ccccc1